Calculated effects of one substituent (gas phase, 298.15 K, machine-learned potential, ±2 kJ/mol)

Bond dissociation enthalpy:

substituent: molecule, product, bond dissociation enthalpy (kJ/mol)
- phenyl: N#CCNC(=O)C(N)c1ccccc1, [CH2]C#N + [NH]C(=O)C(N)c1ccccc1, 366
- carbamoyl: N#CCNC(=O)C(N)C(N)=O, [CH2]C#N + [NH]C(=O)C(N)C(N)=O, 365
- methoxy: COC(N)C(=O)NCC#N, COC(N)C([NH])=O + [CH2]C#N, 369
- isopropyl: CC(C)C(N)C(=O)NCC#N, CC(C)C(N)C([NH])=O + [CH2]C#N, 367
- acetyl: CC(=O)C(N)C(=O)NCC#N, CC(=O)C(N)C([NH])=O + [CH2]C#N, 370
- hydroxy: N#CCNC(=O)C(N)O, [CH2]C#N + [NH]C(=O)C(N)O, 372
- amino: N#CCNC(=O)C(N)N, [CH2]C#N + [NH]C(=O)C(N)N, 372
- aminomethyl: N#CCNC(=O)C(N)CN, [CH2]C#N + [NH]C(=O)C(N)CN, 375
- ethyl: CCC(N)C(=O)NCC#N, CCC(N)C([NH])=O + [CH2]C#N, 366
- dimethylamino: CN(C)C(N)C(=O)NCC#N, CN(C)C(N)C([NH])=O + [CH2]C#N, 371
- H: N#CCNC(=O)CN, [CH2]C#N + [NH]C(=O)CN, 365
- bromo: N#CCNC(=O)C(N)Br, [CH2]C#N + [NH]C(=O)C(N)Br, 348
- methoxycarbonyl: COC(=O)C(N)C(=O)NCC#N, COC(=O)C(N)C([NH])=O + [CH2]C#N, 371
- fluoro: N#CCNC(=O)C(N)F, [CH2]C#N + [NH]C(=O)C(N)F, 362
- vinyl: C=CC(N)C(=O)NCC#N, C=CC(N)C([NH])=O + [CH2]C#N, 370
- cyclopropyl: N#CCNC(=O)C(N)C1CC1, [CH2]C#N + [NH]C(=O)C(N)C1CC1, 369
- cyano: N#CCNC(=O)C(N)C#N, [CH2]C#N + N#CC(N)C([NH])=O, 365
- benzyl: N#CCNC(=O)C(N)Cc1ccccc1, [CH2]C#N + [NH]C(=O)C(N)Cc1ccccc1, 375
- trifluoromethyl: N#CCNC(=O)C(N)C(F)(F)F, [CH2]C#N + [NH]C(=O)C(N)C(F)(F)F, 365
- ethynyl: C#CC(N)C(=O)NCC#N, C#CC(N)C([NH])=O + [CH2]C#N, 364

Deprotonation enthalpy:

substituent: molecule, product, deprotonation enthalpy (kJ/mol)
- carbamoyl: carbamoylcyclopropane (NC(=O)C1CC1), NC(=O)[C-]1CC1, 1620
- formyl: formylcyclopropane (O=CC1CC1), O=C[C-]1CC1, 1584
- methylsulfonyl: methylsulfonylcyclopropane (CS(=O)(=O)C1CC1), CS(=O)(=O)[C-]1CC1, 1563
- carboxy: carboxycyclopropane (O=C(O)C1CC1), O=C(O)[C-]1CC1, 1601
- cyano: cyanocyclopropane (N#CC1CC1), N#C[C-]1CC1, 1580
- acetyl: acetylcyclopropane (CC(=O)C1CC1), CC(=O)[C-]1CC1, 1595
- nitro: nitrocyclopropane (O=[N+]([O-])C1CC1), O=[N+]([O-])[C-]1CC1, 1547
- methoxycarbonyl: methoxycarbonylcyclopropane (COC(=O)C1CC1), COC(=O)[C-]1CC1, 1611
- methylsulfinyl: methylsulfinylcyclopropane (CS(=O)C1CC1), CS(=O)[C-]1CC1, 1585